# Conformers (calculated, gas phase, atoms numbered as in the SMILES, hydrogens last, from a machine-learned potential, ±0.1 kcal/mol)

## CCOc1nnc(C(=O)O[C@@H]2CN[C@H](C(N)=O)[C@H]2NC)s1

| conformer | shape | ΔE (kcal/mol) |
| --- | --- | --- |
| 1 | C1-C2-O3-C4 -179°; C2-O3-C4-N5 0°; N6-C7-C8-O9 -179°; C7-C8-O10-C11 -178°; C8-O10-C11-C12 -76° | 0.00 |
| 2 | C1-C2-O3-C4 179°; C2-O3-C4-N5 0°; N6-C7-C8-O9 3°; C7-C8-O10-C11 -178°; C8-O10-C11-C12 -75° | 0.87 |
| 3 | C1-C2-O3-C4 -80°; C2-O3-C4-N5 -1°; N6-C7-C8-O9 -179°; C7-C8-O10-C11 -178°; C8-O10-C11-C12 -173° | 1.46 |
| 4 | C1-C2-O3-C4 -80°; C2-O3-C4-N5 -2°; N6-C7-C8-O9 -2°; C7-C8-O10-C11 -180°; C8-O10-C11-C12 -76° | 2.20 |
| 5 | C1-C2-O3-C4 80°; C2-O3-C4-N5 1°; N6-C7-C8-O9 5°; C7-C8-O10-C11 -173°; C8-O10-C11-C12 -143° | 3.38 |

## CCOc1nnc([C@@H](C)O)c(P(C)C)c1Br

| conformer | shape | ΔE (kcal/mol) |
| --- | --- | --- |
| 1 | C1-C2-O3-C4 -180°; C2-O3-C4-N5 0°; N6-C7-C8-C9 -98°; C7-C8-O10-H26 -26°; C7-C11-P12-C13 128°; hydrogen bond O10-H···N6 2.00 Å | 0.00 |
| 2 | C1-C2-O3-C4 80°; C2-O3-C4-N5 1°; N6-C7-C8-C9 -99°; C7-C8-O10-H26 -24°; C7-C11-P12-C13 130°; hydrogen bond O10-H···N6 1.98 Å | 0.47 |
| 3 | C1-C2-O3-C4 -180°; C2-O3-C4-N5 0°; N6-C7-C8-C9 102°; C7-C8-O10-H26 -76°; C7-C11-P12-C13 126° | 1.87 |

## CCOc1nnc(C(F)(F)C(=O)OCOC(F)(F)F)[nH]1

| conformer | shape | ΔE (kcal/mol) |
| --- | --- | --- |
| 1 | C1-C2-O3-C4 180°; C2-O3-C4-N5 0°; N6-C7-C8-F9 122°; C7-C8-C11-O12 98°; C8-C11-O13-C14 175° | 0.00 |
| 2 | C1-C2-O3-C4 80°; C2-O3-C4-N5 1°; N6-C7-C8-F9 119°; C7-C8-C11-O12 101°; C8-C11-O13-C14 176° | 0.15 |
| 3 | C1-C2-O3-C4 80°; C2-O3-C4-N5 1°; N6-C7-C8-F9 122°; C7-C8-C11-O12 98°; C8-C11-O13-C14 173° | 1.28 |
| 4 | C1-C2-O3-C4 80°; C2-O3-C4-N5 2°; N6-C7-C8-F9 129°; C7-C8-C11-O12 -102°; C8-C11-O13-C14 -173° | 1.28 |
| 5 | C1-C2-O3-C4 -178°; C2-O3-C4-N5 1°; N6-C7-C8-F9 30°; C7-C8-C11-O12 -74°; C8-C11-O13-C14 -175° | 1.75 |

## CCOc1nnc(/C=N/O)cc1N

| conformer | shape | ΔE (kcal/mol) |
| --- | --- | --- |
| 1 | C1-C2-O3-C4 180°; C2-O3-C4-N5 1°; N6-C7-C8-N9 -180°; C8-N9-O10-H20 -179°; C11-C12-N13-H22 163° | 0.00 |
| 2 | C1-C2-O3-C4 80°; C2-O3-C4-N5 1°; N6-C7-C8-N9 179°; C8-N9-O10-H20 -180°; C11-C12-N13-H22 22° | 0.33 |

## CCOc1nnc(C[C@@H](N)CO)c(C(=O)O)c1C(C)C

| conformer | shape | ΔE (kcal/mol) |
| --- | --- | --- |
| 1 | C1-C2-O3-C4 -179°; C2-O3-C4-N5 -1°; N6-C7-C8-C9 -80°; C7-C8-C9-N10 -62°; C8-C9-N10-H29 107°; hydrogen bond O12-H···N6 2.09 Å; hydrogen bond O16-H···N10 1.73 Å | 0.00 |
| 2 | C1-C2-O3-C4 -180°; C2-O3-C4-N5 -1°; N6-C7-C8-C9 -100°; C7-C8-C9-N10 60°; C8-C9-N10-H29 42°; hydrogen bond O12-H···N10 2.21 Å | 5.26 |
| 3 | C1-C2-O3-C4 81°; C2-O3-C4-N5 0°; N6-C7-C8-C9 -62°; C7-C8-C9-N10 165°; C8-C9-N10-H29 51°; hydrogen bond O16-H···O12 1.74 Å | 5.50 |
| 4 | C1-C2-O3-C4 -80°; C2-O3-C4-N5 -2°; N6-C7-C8-C9 70°; C7-C8-C9-N10 -68°; C8-C9-N10-H29 -78°; hydrogen bond N10-H···N6 2.25 Å; hydrogen bond O12-H···N10 2.19 Å | 7.18 |
| 5 | C1-C2-O3-C4 80°; C2-O3-C4-N5 2°; N6-C7-C8-C9 -1°; C7-C8-C9-N10 69°; C8-C9-N10-H29 176° | 8.33 |

## CCOc1nnc(NC)[nH]1

| conformer | shape | ΔE (kcal/mol) |
| --- | --- | --- |
| 1 | C1-C2-O3-C4 -179°; C2-O3-C4-N5 1°; N6-C7-N8-C9 5° | 0.00 |
| 2 | C1-C2-O3-C4 79°; C2-O3-C4-N5 1°; N6-C7-N8-C9 -6° | 0.14 |
| 3 | C1-C2-O3-C4 -179°; C2-O3-C4-N5 -2°; N6-C7-N8-C9 -127° | 0.72 |
| 4 | C1-C2-O3-C4 79°; C2-O3-C4-N5 1°; N6-C7-N8-C9 -125° | 0.86 |